Enthalpies of isomers, calculated (gas phase, 298.15 K, machine-learned potential, ±0.3 kcal/mol)

**C4H5FS**

isomer	enthalpy above the lowest of these (kcal/mol)
CSC1=C[C@H]1F	29.4
CSC=C=CF	21.4
C#CC[C@H](F)S	17.8
F[C@H]1C=C(S)C1	9.5
C=CCC(F)=S	0.0

**C18H22N4O2**

isomer	enthalpy above the lowest of these (kcal/mol)
Cc1nccnc1[C@](C=O)(/C=C\C1CCCCCC1)c1cnno1	0.5
Cc1nccnc1[C@](C=O)(/C=C/C1CCCCCC1)c1cnno1	0.0

**C13H16N4O4S2**

isomer	enthalpy above the lowest of these (kcal/mol)
Cc1c[nH]c(S)c1[C@H](CC(=O)c1cnccn1)[C@H](O)S(N)(=O)=O	1.0
Cc1c[nH]c(S)c1[C@H](CC(=O)c1cnccn1)[C@@H](O)S(N)(=O)=O	0.0

**C13H18ClN5O2S2**

isomer	enthalpy above the lowest of these (kcal/mol)
CCOCC(C)(C)[C@H]1c2nnsc2[C@](Cl)(C(=O)NC#N)S[C@H]1N	4.8
CCOCC(C)(C)[C@H]1c2nnsc2[C@@](Cl)(C(=O)NC#N)S[C@H]1N	3.8
CCOCC(C)(C)[C@H]1c2nnsc2[C@](Cl)(C(=O)NC#N)S[C@@H]1N	2.3
CCOCC(C)(C)[C@H]1c2nnsc2[C@@](Cl)(C(=O)NC#N)S[C@@H]1N	0.0

**C15H18N8O**

isomer	enthalpy above the lowest of these (kcal/mol)
c1cncc(O[C@H](/N=N/[C@@H]2Cc3ncnnc3N2)N2CCCC2)c1	0.9
c1cncc(O[C@H](/N=N/[C@H]2Cc3ncnnc3N2)N2CCCC2)c1	0.0

**C12H10F3N3O2**

isomer	enthalpy above the lowest of these (kcal/mol)
O/N=C/[C@H](Cc1ccc(C(F)(F)F)nc1)c1ccno1	0.4
O/N=C\[C@H](Cc1ccc(C(F)(F)F)nc1)c1ccno1	0.0

**C6H11NO2**

isomer	enthalpy above the lowest of these (kcal/mol)
CC[C@H]1NC(=O)[C@@H]1CO	17.1
CC(C)[C@H]1C(=O)N[C@@H]1O	11.7
COC[C@H]1CCC(=O)N1	10.0
O=C1CC[C@H](CCO)N1	0.0

**C19H25NO3**

isomer	enthalpy above the lowest of these (kcal/mol)
COCO[C@H]1CC[C@H]2[C@H]1C[C@H](Oc1ccccc1C)[C@@]2(C)C#N	8.7
COCO[C@H]1CC[C@@H]2[C@H]1C[C@H](Oc1ccccc1C)[C@]2(C)C#N	2.2
COCO[C@H]1CC[C@H]2[C@@H]1C[C@@H](Oc1ccccc1C)[C@@]2(C)C#N	0.3
COCO[C@H]1CC[C@H]2[C@@H]1C[C@@H](Oc1ccccc1C)[C@]2(C)C#N	0.0